Vibrations (calculated, isolated molecules, harmonic)

CC(=O)N[C@H]1NC(=O)[C@H]1Oc1ccccc1, C11H12N2O3

Vibrational wavenumbers, cm⁻¹: 27, 37, 42, 57, 71, 78, 122, 147, 199, 212, 262, 360, 394, 400, 419, 457, 501, 516, 531, 544, 613, 624, 626, 670, 704, 732, 770, 800, 843, 860, 910, 926, 935, 984, 987, 1002, 1010, 1018, 1020, 1047, 1062, 1104, 1156, 1166, 1173, 1198, 1203, 1232, 1264, 1273, 1297, 1322, 1363, 1368, 1396, 1404, 1417, 1479, 1493, 1494, 1530, 1539, 1642, 1650, 1742, 1856, 3059, 3076, 3114, 3140, 3158, 3186, 3193, 3202, 3206, 3214, 3628, 3635
Zero-point energy: 581 kJ/mol
Entropy at 298.15 K (vibrations below 60 cm^-1 counted as 60): 519.5 J/(mol K)
Rotational constants (GHz): 1.088, 0.283, 0.233

Nc1ccc2c(Cl)c[nH]c2c1, C8H7ClN2

Vibrational wavenumbers, cm⁻¹: 101, 160, 194, 248, 253, 296, 335, 403, 429, 435, 479, 533, 597, 614, 633, 671, 755, 771, 774, 815, 819, 835, 956, 961, 1021, 1099, 1117, 1154, 1195, 1240, 1278, 1346, 1360, 1378, 1436, 1496, 1555, 1576, 1630, 1662, 1686, 3175, 3176, 3201, 3277, 3563, 3664, 3697
Zero-point energy: 359 kJ/mol
Entropy at 298.15 K (vibrations below 60 cm^-1 counted as 60): 391.8 J/(mol K)
Rotational constants (GHz): 2.292, 0.620, 0.488

NC(=O)COC(=O)c1cccc(Br)c1, C9H8BrNO3

Vibrational wavenumbers, cm⁻¹: 27, 36, 49, 92, 144, 151, 188, 240, 267, 301, 309, 356, 399, 430, 443, 495, 509, 546, 635, 661, 685, 703, 752, 765, 827, 851, 898, 924, 949, 1006, 1012, 1014, 1017, 1094, 1113, 1140, 1163, 1184, 1288, 1293, 1323, 1334, 1389, 1418, 1448, 1482, 1512, 1618, 1626, 1642, 1761, 1775, 3084, 3184, 3199, 3214, 3221, 3232, 3572, 3718
Zero-point energy: 423 kJ/mol
Entropy at 298.15 K (vibrations below 60 cm^-1 counted as 60): 484.7 J/(mol K)
Rotational constants (GHz): 0.953, 0.220, 0.186

O=C[C@H]1O[C@@H]1c1ccc(F)cc1, C9H7FO2

Vibrational wavenumbers, cm⁻¹: 42, 62, 106, 149, 199, 260, 328, 341, 420, 425, 449, 509, 547, 566, 641, 729, 771, 832, 844, 852, 883, 902, 959, 982, 1011, 1033, 1096, 1108, 1116, 1166, 1176, 1214, 1256, 1271, 1304, 1321, 1335, 1398, 1436, 1478, 1557, 1646, 1662, 1782, 2942, 3124, 3166, 3183, 3198, 3219, 3220
Zero-point energy: 366 kJ/mol
Entropy at 298.15 K (vibrations below 60 cm^-1 counted as 60): 419.4 J/(mol K)
Rotational constants (GHz): 2.899, 0.402, 0.388

O=C(C[SiH3])O/N=C/[C@H]1CO1, C5H9NO3Si

Vibrational wavenumbers, cm⁻¹: 22, 41, 57, 91, 121, 124, 160, 255, 260, 318, 469, 488, 504, 532, 559, 626, 728, 819, 840, 856, 880, 933, 937, 950, 964, 969, 974, 987, 1091, 1099, 1160, 1168, 1186, 1209, 1256, 1268, 1310, 1436, 1450, 1529, 1691, 1839, 2263, 2270, 2278, 3075, 3115, 3134, 3141, 3179, 3214
Zero-point energy: 358 kJ/mol
Entropy at 298.15 K (vibrations below 60 cm^-1 counted as 60): 452.8 J/(mol K)
Rotational constants (GHz): 2.984, 0.397, 0.372

O=C(C[SiH3])O/N=C\[C@H]1CO1, C5H9NO3Si

Vibrational wavenumbers, cm⁻¹: 27, 52, 64, 87, 120, 134, 157, 269, 298, 342, 488, 522, 539, 583, 602, 622, 693, 809, 851, 861, 879, 898, 912, 940, 959, 963, 971, 983, 1095, 1112, 1162, 1166, 1187, 1196, 1260, 1273, 1317, 1413, 1444, 1528, 1703, 1824, 2263, 2272, 2276, 3088, 3117, 3160, 3180, 3205, 3219
Zero-point energy: 359 kJ/mol
Entropy at 298.15 K (vibrations below 60 cm^-1 counted as 60): 448.3 J/(mol K)
Rotational constants (GHz): 2.355, 0.505, 0.453